# Bonds broken and formed (computed, gas phase, 298.15 K, bond dissociation enthalpies in kcal/mol, machine-learned potential, ±0.5 kcal/mol)

CSc1ccc(C#N)nc1 + CCl (chloromethane) → CC#N (acetonitrile) + CSc1ccc(Cl)nc1: ΔH -4.8 kcal/mol
  broken: C-C in CSc1ccc(C#N)nc1 127.1, C-Cl in CCl (chloromethane) 83.6
  formed: C-C in CC#N (acetonitrile) 122.3, C-Cl in CSc1ccc(Cl)nc1 93.2

CSc1ccc(C(=O)O)nc1 + C (methane) → CO (methanol) + CSc1ccc(C=O)nc1: ΔH 32.2 kcal/mol
  broken: O-C in CSc1ccc(C(=O)O)nc1 112.6, C-H in C (methane) 104.7
  formed: O-C in CO (methanol) 91.8, C-H in CSc1ccc(C=O)nc1 93.3